Molecules relaxed and distorted: calculated positions (Å); atoms in the order of the SMILES, hydrogens last

# C=CCCCP(C)C

1.177 eV higher:
| atom | x (Å) | y (Å) | z (Å) |
| --- | --- | --- | --- |
| C1 | -2.082 | -2.807 | 0.311 |
| C2 | -0.865 | -2.587 | 0.699 |
| C3 | -0.400 | -1.476 | 1.608 |
| C4 | 0.655 | -0.582 | 0.999 |
| C5 | 0.176 | 0.096 | -0.233 |
| P6 | 1.437 | 1.179 | -0.977 |
| C7 | 0.384 | 1.871 | -2.428 |
| C8 | 1.283 | 2.529 | 0.118 |
| H9 | -2.290 | -3.656 | -0.344 |
| H10 | -2.933 | -2.182 | 0.512 |
| H11 | -0.017 | -3.332 | 0.463 |
| H12 | -0.125 | -1.887 | 2.658 |
| H13 | -1.376 | -0.920 | 1.869 |
| H14 | 1.506 | -1.209 | 0.809 |
| H15 | 0.868 | 0.138 | 1.761 |
| H16 | -0.192 | -0.751 | -0.946 |
| H17 | -0.851 | 0.718 | -0.129 |
| H18 | 1.050 | 2.617 | -2.887 |
| H19 | -0.534 | 2.253 | -2.059 |
| H20 | 0.290 | 1.079 | -3.146 |
| H21 | 0.293 | 2.883 | 0.275 |
| H22 | 1.714 | 2.385 | 1.103 |
| H23 | 1.967 | 3.461 | -0.237 |

Relaxed:
| atom | x (Å) | y (Å) | z (Å) |
| --- | --- | --- | --- |
| C1 | -2.073 | -2.842 | 0.304 |
| C2 | -0.848 | -2.625 | 0.781 |
| C3 | -0.465 | -1.476 | 1.659 |
| C4 | 0.613 | -0.586 | 1.032 |
| C5 | 0.140 | 0.097 | -0.246 |
| P6 | 1.423 | 1.179 | -1.004 |
| C7 | 0.431 | 1.843 | -2.400 |
| C8 | 1.313 | 2.624 | 0.127 |
| H9 | -2.290 | -3.691 | -0.329 |
| H10 | -2.891 | -2.174 | 0.541 |
| H11 | -0.050 | -3.314 | 0.517 |
| H12 | -0.090 | -1.862 | 2.611 |
| H13 | -1.352 | -0.877 | 1.880 |
| H14 | 1.500 | -1.185 | 0.816 |
| H15 | 0.915 | 0.165 | 1.765 |
| H16 | -0.127 | -0.658 | -0.990 |
| H17 | -0.765 | 0.683 | -0.049 |
| H18 | 0.979 | 2.647 | -2.891 |
| H19 | -0.535 | 2.223 | -2.065 |
| H20 | 0.265 | 1.055 | -3.135 |
| H21 | 0.279 | 2.948 | 0.263 |
| H22 | 1.738 | 2.374 | 1.098 |
| H23 | 1.891 | 3.451 | -0.285 |

# O=C(O)/C=C\C=N/c1ccncc1

0.556 eV higher:
| atom | x (Å) | y (Å) | z (Å) |
| --- | --- | --- | --- |
| O1 | -0.528 | 0.104 | -3.920 |
| C2 | -0.776 | -0.977 | -3.448 |
| O3 | -1.117 | -2.038 | -4.206 |
| C4 | -0.762 | -1.355 | -2.016 |
| C5 | -0.462 | -0.534 | -0.997 |
| C6 | -0.119 | 0.888 | -1.103 |
| N7 | 0.246 | 1.623 | -0.121 |
| C8 | 0.422 | 1.077 | 1.160 |
| C9 | -0.472 | 1.384 | 2.182 |
| C10 | -0.228 | 0.873 | 3.449 |
| N11 | 0.828 | 0.119 | 3.767 |
| C12 | 1.686 | -0.147 | 2.780 |
| C13 | 1.534 | 0.299 | 1.473 |
| H14 | -1.110 | -1.730 | -5.122 |
| H15 | -1.018 | -2.385 | -1.813 |
| H16 | -0.483 | -0.949 | 0.003 |
| H17 | -0.216 | 1.448 | -2.269 |
| H18 | -1.335 | 2.004 | 1.988 |
| H19 | -0.919 | 1.086 | 4.256 |
| H20 | 2.541 | -0.754 | 3.045 |
| H21 | 2.266 | 0.057 | 0.715 |

Relaxed:
| atom | x (Å) | y (Å) | z (Å) |
| --- | --- | --- | --- |
| O1 | -0.528 | 0.104 | -3.920 |
| C2 | -0.776 | -0.977 | -3.448 |
| O3 | -1.117 | -2.038 | -4.206 |
| C4 | -0.762 | -1.355 | -2.016 |
| C5 | -0.462 | -0.534 | -0.997 |
| C6 | -0.119 | 0.888 | -1.103 |
| N7 | 0.246 | 1.623 | -0.121 |
| C8 | 0.422 | 1.077 | 1.160 |
| C9 | -0.472 | 1.384 | 2.182 |
| C10 | -0.228 | 0.873 | 3.449 |
| N11 | 0.828 | 0.119 | 3.767 |
| C12 | 1.686 | -0.147 | 2.780 |
| C13 | 1.534 | 0.299 | 1.473 |
| H14 | -1.110 | -1.730 | -5.122 |
| H15 | -1.018 | -2.385 | -1.813 |
| H16 | -0.483 | -0.949 | 0.003 |
| H17 | -0.200 | 1.355 | -2.074 |
| H18 | -1.335 | 2.004 | 1.988 |
| H19 | -0.919 | 1.086 | 4.256 |
| H20 | 2.541 | -0.754 | 3.045 |
| H21 | 2.266 | 0.057 | 0.715 |

# N#CCCOCc1ccc(C#N)cc1

2.409 eV higher:
| atom | x (Å) | y (Å) | z (Å) |
| --- | --- | --- | --- |
| N1 | -2.647 | 2.331 | -0.520 |
| C2 | -2.929 | 1.447 | 0.165 |
| C3 | -3.177 | 0.264 | 1.127 |
| C4 | -2.017 | -0.648 | 1.120 |
| O5 | -1.877 | -1.233 | -0.238 |
| C6 | -0.549 | -1.761 | -0.348 |
| C7 | 0.589 | -0.849 | -0.440 |
| C8 | 1.821 | -1.169 | 0.055 |
| C9 | 2.871 | -0.317 | 0.013 |
| C10 | 2.670 | 1.033 | -0.579 |
| C11 | 3.810 | 1.974 | -0.584 |
| N12 | 4.599 | 2.609 | -0.737 |
| C13 | 1.460 | 1.308 | -1.106 |
| C14 | 0.339 | 0.424 | -1.032 |
| H15 | -4.066 | -0.273 | 0.692 |
| H16 | -3.329 | 0.670 | 2.155 |
| H17 | -1.100 | -0.052 | 1.360 |
| H18 | -2.164 | -1.408 | 1.831 |
| H19 | -0.664 | -2.350 | -1.275 |
| H20 | -0.377 | -2.527 | 0.468 |
| H21 | 1.948 | -2.191 | 0.577 |
| H22 | 3.862 | -0.527 | 0.454 |
| H23 | 1.376 | 2.274 | -1.618 |
| H24 | -0.601 | 0.656 | -1.387 |

Relaxed:
| atom | x (Å) | y (Å) | z (Å) |
| --- | --- | --- | --- |
| N1 | -2.723 | 2.324 | -0.500 |
| C2 | -2.948 | 1.428 | 0.194 |
| C3 | -3.183 | 0.286 | 1.078 |
| C4 | -1.972 | -0.628 | 1.116 |
| O5 | -1.815 | -1.172 | -0.175 |
| C6 | -0.561 | -1.795 | -0.360 |
| C7 | 0.581 | -0.810 | -0.428 |
| C8 | 1.828 | -1.141 | 0.096 |
| C9 | 2.892 | -0.254 | 0.006 |
| C10 | 2.702 | 0.987 | -0.604 |
| C11 | 3.793 | 1.914 | -0.689 |
| N12 | 4.678 | 2.659 | -0.754 |
| C13 | 1.451 | 1.331 | -1.121 |
| C14 | 0.399 | 0.432 | -1.036 |
| H15 | -4.050 | -0.265 | 0.719 |
| H16 | -3.404 | 0.655 | 2.080 |
| H17 | -1.085 | -0.062 | 1.412 |
| H18 | -2.136 | -1.426 | 1.849 |
| H19 | -0.643 | -2.337 | -1.302 |
| H20 | -0.372 | -2.527 | 0.434 |
| H21 | 1.971 | -2.097 | 0.581 |
| H22 | 3.860 | -0.508 | 0.412 |
| H23 | 1.308 | 2.298 | -1.582 |
| H24 | -0.573 | 0.702 | -1.424 |